## Geometry (computed, gas phase, Å, at the energy minimum)

### NC[C@@H]1SCC[C@@H]2[C@H]1CCO[C@H]2O, C9H17NO2S

30
C9H17NO2S
H 1.468 0.740 -0.175
H -1.953 -1.433 -1.484
C -0.287 1.878 0.217
H -2.625 -2.024 0.837
H -2.281 0.006 -0.533
O 1.103 0.634 -2.712
N 1.809 -1.927 2.783
C 1.558 -1.307 1.492
H -0.815 -0.055 -3.029
C -0.190 -0.324 -0.978
H -0.986 -2.566 0.499
C 0.520 -0.179 1.483
S -1.101 -0.750 2.076
H -0.902 3.454 -1.138
H 0.930 -2.240 3.177
H 2.185 -1.245 3.429
H 0.722 2.815 -1.438
C -1.592 -0.832 -0.645
H -1.308 1.738 0.572
C -0.296 2.551 -1.141
H 2.500 -0.903 1.116
O -0.880 1.711 -2.138
H 0.454 -1.187 -1.168
H 1.258 -2.091 0.795
C -1.616 -1.682 0.614
C -0.227 0.475 -2.276
H 0.820 0.556 2.237
H 1.076 1.121 -3.539
H 0.221 2.528 0.935
C 0.436 0.536 0.131

Rotational constants (GHz): 1.192, 0.493, 0.462

### NC[C@@H]1SCC[C@H]2[C@H]1CCO[C@@H]2O, C9H17NO2S

30
C9H17NO2S
H 0.931 1.112 -2.549
H -1.294 1.199 -1.945
H 2.025 2.336 -1.882
H 2.715 -1.248 0.889
H 2.333 0.061 -0.847
C 0.306 -0.097 -0.123
H 0.928 -3.207 -0.344
C 1.533 0.725 -0.519
C 1.192 1.679 -1.646
H 2.551 -3.254 -0.406
H -2.990 0.791 0.545
H 1.907 -2.511 1.808
C -0.886 0.834 0.140
C 1.825 -1.878 0.917
N 1.760 -2.629 -0.335
H 0.053 -0.752 -0.962
H -1.891 -0.220 2.522
H -2.062 3.355 -1.427
C -2.182 0.074 0.403
O -2.074 2.681 -0.742
H 0.768 -0.348 1.962
S -0.802 -2.075 1.481
C 0.599 -0.985 1.087
H -0.658 1.468 1.005
H -3.016 -1.363 1.791
O 0.111 2.527 -1.288
C -1.056 1.779 -1.036
H -2.428 -0.537 -0.469
C -2.088 -0.817 1.629
H 1.891 1.300 0.340

Rotational constants (GHz): 1.032, 0.575, 0.397

### NC[C@@H]1c2[nH]ccc2CCO[C@@H]1COc1ccc(O)nc1, C15H19N3O3

40
C15H19N3O3
H -0.657 2.297 0.696
O -0.064 -1.541 1.307
C 1.333 2.533 -4.227
H -0.429 4.557 -0.271
N 1.203 2.712 -2.880
O -0.940 -0.319 -1.174
O -1.408 -3.232 6.285
H -0.123 -3.979 2.034
H -1.211 2.471 -0.967
C 0.666 1.443 -0.793
H 1.034 -0.667 -0.657
H -0.796 0.007 3.457
H 1.610 1.624 -0.260
H -1.614 -2.443 6.796
H 1.391 -1.409 -2.584
C 0.900 1.521 -2.273
C 1.127 1.202 -4.493
H 0.628 0.375 1.655
H 0.974 3.963 0.283
C -0.331 2.510 -0.326
N -1.096 -1.503 4.823
C 0.554 -0.905 -3.070
C 0.847 0.552 -3.257
C -0.735 -1.173 -2.294
H -0.756 -2.216 -1.963
H 0.449 -1.381 -4.047
H -0.738 -4.800 4.330
H -1.597 -0.996 -2.935
C -0.412 -1.922 2.566
H 1.171 0.735 -5.463
C -0.398 -3.298 2.826
N 0.271 3.846 -0.437
C -0.105 -0.150 1.033
C 0.215 0.021 -0.435
C -0.733 -3.750 4.080
C -1.077 -2.797 5.047
H -1.103 0.239 1.245
C -0.766 -1.064 3.593
H 1.160 3.582 -2.372
H 1.556 3.357 -4.880

Rotational constants (GHz): 0.825, 0.127, 0.113

### NC[C@@H]1c2[nH]ccc2CCO[C@H]1COc1ccc(O)nc1, C15H19N3O3

40
C15H19N3O3
C -1.406 -0.190 0.270
C -0.941 1.446 3.472
H 1.402 0.105 0.074
O -3.557 2.851 5.334
C 3.115 -0.732 -3.696
C 2.151 -1.955 -2.060
C 0.874 0.025 -0.882
H 3.665 -0.346 -4.535
N 2.355 0.086 -2.912
C 0.333 -3.148 -0.793
H 2.339 1.096 -2.913
H -0.116 1.384 -2.233
C -1.570 0.952 2.334
H -2.886 3.077 5.987
H -0.305 -3.151 -1.684
O -0.021 -2.060 0.046
C -0.361 -0.853 -0.606
N 1.586 2.330 -1.496
H 2.023 -4.046 -1.725
H 3.466 -2.891 -3.605
C 3.001 -2.008 -3.200
H 1.257 3.273 -1.653
C 1.792 -3.120 -1.194
H 0.119 -4.044 -0.211
H -4.699 1.911 3.202
C 1.765 -0.635 -1.904
C -2.950 1.114 2.221
H -0.234 1.823 -0.527
H -3.493 0.745 1.365
H -1.926 0.601 -0.279
C -3.632 1.762 3.240
H 2.391 -3.122 -0.279
C 0.438 1.435 -1.292
H -2.133 -0.950 0.565
H -0.846 -1.081 -1.565
H 2.144 2.359 -0.651
C -2.903 2.218 4.332
N -1.594 2.070 4.454
O -0.769 0.348 1.414
H 0.128 1.324 3.583

Rotational constants (GHz): 0.782, 0.134, 0.122

### NC[C@@H]1c2c[nH]cc2CC[C@@]1(S)[C@@H](Cl)Nc1nnns1, C11H15ClN6S2

35
C11H15ClN6S2
C -1.564 1.065 2.176
H 0.957 -1.049 -2.011
S 0.041 1.977 -0.704
H -0.287 -1.443 0.799
N -0.537 -1.941 -1.744
N 4.039 -0.852 -4.312
N 4.968 -0.319 -3.625
H -1.552 -0.118 -1.611
H -0.309 2.761 1.825
C -3.082 -0.396 1.383
Cl 2.379 -1.535 0.573
C -0.711 -0.550 0.324
C -1.363 -0.993 -0.988
N -3.655 0.366 2.363
H 1.764 1.500 1.617
H 0.270 1.469 -1.919
N 1.715 -0.388 -1.759
H -0.380 -2.782 -1.203
C 1.781 -0.076 -0.385
C 0.474 0.460 0.233
H 2.552 0.673 -0.218
H -1.008 -2.219 -2.595
H -3.003 1.957 3.630
C 0.830 0.937 1.659
C -0.261 1.781 2.305
H 1.005 0.048 2.266
H -2.334 -1.425 -0.745
C 2.837 -0.444 -2.517
H -4.604 0.283 2.671
N 2.825 -0.949 -3.736
S 4.389 0.133 -2.090
C -1.773 0.013 1.240
C -2.743 1.260 2.853
H -3.652 -1.163 0.890
H -0.008 1.956 3.351

Rotational constants (GHz): 0.634, 0.152, 0.145

### NC[C@@H]1c2c[nH]cc2CC[C@@]1(S)[C@H](Cl)Nc1nnns1, C11H15ClN6S2

35
C11H15ClN6S2
Cl -3.092 0.351 -1.144
C 1.087 -1.930 1.408
H 2.143 -2.079 1.151
N 0.894 -1.476 2.780
N -0.307 1.254 -4.822
N -0.568 0.970 -3.528
C 2.447 0.823 0.325
C -1.324 -0.084 -1.032
S -0.565 -1.188 -4.823
C -0.727 -0.325 -3.356
C -1.519 0.061 1.494
C 0.544 -0.936 0.369
H -1.559 2.082 0.735
N 2.558 2.126 0.721
H 3.281 0.294 -0.101
C 1.361 2.571 1.214
C -1.003 -0.771 0.311
H -3.009 -2.012 0.171
H -0.809 0.868 -1.105
N -0.949 -0.888 -2.141
H -1.191 1.964 2.440
H 1.263 -2.159 3.427
H -1.259 -1.848 -2.098
H -2.608 0.065 1.483
C -0.998 1.501 1.472
H 1.410 -0.616 2.927
S -1.752 -2.441 0.343
H 0.860 -1.328 -0.600
C 1.153 0.422 0.575
N -0.265 0.279 -5.635
H -1.188 -0.445 2.398
H 3.388 2.682 0.639
C 0.463 1.531 1.140
H 0.594 -2.897 1.297
H 1.243 3.581 1.564

Rotational constants (GHz): 0.377, 0.202, 0.174